**Computed geometry (gas phase, Å, at the energy minimum)**

37
C13H15BrN6OS
O -1.832 -0.864 -0.455
H 0.968 -3.340 -2.473
N 1.014 0.706 3.743
S 0.533 4.714 -0.094
H 0.331 -2.577 3.894
C -0.856 -1.398 -0.950
H 1.920 2.351 1.026
C 0.425 -1.427 2.093
H 1.716 3.393 -1.707
N 0.634 0.169 0.267
C 1.827 3.531 -0.631
H -1.568 1.646 0.079
C 0.509 -1.610 3.448
C 0.561 -0.892 -0.693
N -2.238 -3.036 -2.151
H -2.874 -4.670 -3.361
H -1.734 4.144 0.071
H 1.189 -1.734 -0.393
H 0.889 -0.576 5.319
C 0.554 1.540 -0.217
H 0.155 -2.241 1.439
H 0.451 1.461 -1.301
C -0.694 2.260 0.297
H -0.615 2.401 1.375
H -3.101 -2.633 -1.827
N 0.951 0.894 2.427
C -0.866 3.634 -0.334
C -2.055 -4.102 -2.956
C 0.666 -0.125 1.605
C 0.811 -0.502 4.245
C -0.108 -3.385 -2.475
H 0.966 -0.538 -1.643
C -0.994 -2.552 -1.825
N 1.803 2.252 0.023
H 2.770 4.036 -0.437
N -0.777 -4.347 -3.175
Br -1.333 3.419 -2.256
SMILES: O=C(CN(c1cccnn1)[C@H]1C[C@H](Br)SCN1)c1cnc[nH]1

37
C13H15BrN6OS
H -2.570 3.829 -0.541
C -1.066 -3.920 0.711
C 0.988 0.873 1.511
H 1.537 -1.053 -1.780
C 3.705 1.085 0.342
H 1.024 -0.163 1.851
H -0.382 -4.469 1.334
H 3.693 2.108 -0.036
C -0.895 0.928 -0.969
H -2.118 -1.642 -1.233
C 0.536 -1.025 -1.357
H 4.663 0.635 0.095
C -1.117 2.266 -0.557
N -1.875 0.221 -1.552
S 3.663 1.125 2.176
C 1.964 1.713 2.311
C -2.878 -3.386 -0.268
C -0.778 -2.811 -0.065
C -2.342 2.811 -0.822
C 0.468 -2.106 -0.276
Br 1.487 1.692 4.194
C -3.302 2.017 -1.461
N -2.370 -4.275 0.574
N -1.964 -2.499 -0.697
H -0.355 2.844 -0.059
H -4.290 2.386 -1.692
H 2.652 -0.624 0.063
H -0.191 -1.189 -2.145
C 1.350 0.928 0.017
N -3.068 0.763 -1.801
H 1.432 1.976 -0.289
N 2.639 0.338 -0.275
H -3.905 -3.354 -0.588
N 0.310 0.305 -0.805
H 1.910 2.763 2.025
H -0.023 1.252 1.671
O 1.467 -2.340 0.392
SMILES: O=C(CN(c1cccnn1)[C@H]1C[C@@H](Br)SCN1)c1cnc[nH]1